Geometry, computed (isolated molecules, Å, at the energy minimum)

13
C4H6OS2
C 0.4305 -0.2168 -1.5738
S -0.6596 -0.1890 -2.7809
C 0.1343 0.0772 0.8845
O 1.0393 -0.3538 1.5632
C 0.4269 0.7815 -0.4372
H -1.7342 0.9164 1.4507
S 1.6706 -1.4335 -1.5409
C -1.3120 -0.0698 1.2538
H -1.4143 -0.6984 2.1320
H 2.2029 -1.0997 -0.3534
H -0.3298 1.5316 -0.6532
H 1.4097 1.2448 -0.3577
H -1.8644 -0.4906 0.4127
SMILES: CC(=O)CC(=S)S

38
C14H21N3
H -0.1768 -0.2456 -3.1579
N 0.8292 0.1885 0.9691
H -1.9349 -0.0775 0.7904
H -2.4142 0.8196 -3.1810
C -0.9050 -0.4963 -2.3788
H 2.7499 0.8500 0.5862
C -0.1721 -0.8084 -1.0729
C -1.8845 0.6617 -2.2408
H -2.6416 0.4216 -1.4880
H 3.1072 -0.8339 -1.2892
H 1.3819 -2.1561 -0.4105
N 1.6426 0.6896 -1.2257
C -0.4220 1.7394 -0.5021
C -2.2787 -0.7621 2.7575
C -0.0691 -0.2308 1.9180
H -0.4297 2.1851 -2.6268
H -3.3461 -0.8282 2.5835
H -1.4153 -1.4004 -2.7151
H 0.2383 2.5829 -0.2884
H 2.2357 1.0611 2.2650
C 0.3679 -0.5924 3.2100
H -0.8489 -1.3218 -0.3958
C 0.4343 0.4700 -0.4402
C 1.0799 -1.6454 -1.3242
C -1.1413 1.9281 -1.8354
H -1.8261 2.7733 -1.7571
C -1.4640 -0.3319 1.7236
H 0.9216 -2.3998 -2.0942
C 2.2005 0.3963 1.4004
C 2.1364 -0.6035 -1.7298
H 2.2700 -0.5549 -2.8102
C -0.5441 -1.0108 4.1645
H 1.4296 1.3192 -1.9830
H 2.6809 -0.5475 1.6746
H -0.1812 -1.2871 5.1471
H 1.4102 -0.5601 3.4798
N -1.8630 -1.1084 3.9788
H -1.1576 1.7166 0.2986
SMILES: CN(c1ccncc1)[C@]12CCCC[C@H]1CCN2

28
C10H11N3O3S
O 3.1265 1.7477 1.5700
N 2.8637 -0.5033 1.3069
O -5.1001 0.6021 -0.5401
H 1.7410 -2.7369 0.7320
C 0.7813 0.5259 0.5239
H 4.7875 0.1856 3.3661
C 4.9082 0.3255 2.2924
C -0.9711 -1.0231 -0.2711
O -3.7276 2.4415 -1.4932
H -5.1596 0.7175 -3.3508
N -2.2557 -0.9638 -0.7836
H -0.5139 -3.1339 -0.2007
H -3.3860 0.6325 -3.5894
C 1.5652 -0.5896 0.7772
S -4.0244 1.0427 -1.3671
C -2.5162 0.3141 -0.8139
H 3.3293 -1.3818 1.4491
H -4.2611 -0.7489 -2.8460
H 5.3709 -0.5676 1.8767
N -1.5038 1.1120 -0.3688
H -1.5355 2.1173 -0.3486
C -4.2199 0.3301 -2.9630
H 5.5522 1.1829 2.1281
C -0.4848 0.2667 -0.0014
C -0.1617 -2.1319 -0.0072
H 1.1458 1.5181 0.7262
C 3.5576 0.6172 1.6838
C 1.0921 -1.8986 0.5123
SMILES: CC(=O)Nc1ccc2nc(S(C)(=O)=O)[nH]c2c1

41
C17H18N2O3S
H 3.3583 1.8078 -1.2193
H 4.0029 0.9009 0.1547
C -0.5437 0.4523 -0.3277
H 1.9802 -2.3628 2.2718
H 1.9479 -6.5920 1.5290
C 1.8839 0.8267 0.0181
H 2.3667 5.1551 -1.5709
H -4.0620 1.2909 2.6189
C 0.6118 1.3036 -0.4402
H 1.0992 4.5824 -2.6792
C 0.7946 -1.1345 0.9808
H 0.2330 -6.2273 1.1861
C -3.4652 0.5160 2.2051
C 0.4444 2.6008 -1.0161
N -2.7565 -0.0964 -1.3071
C -1.8436 2.0931 -1.5531
H -4.4632 0.3217 -0.3480
H 0.2715 -2.3312 2.6841
C -0.7743 2.9930 -1.5121
H -2.7679 2.3715 -2.0347
H 1.4663 -5.8754 -0.0352
H -4.6300 -0.1043 -1.9281
H 0.6570 5.2976 -1.1097
H 3.2318 2.4740 0.3916
O 1.4880 -4.6328 1.6286
C -0.4292 -0.7147 0.5051
C 0.9781 -2.3461 1.8507
O 1.5364 3.4196 -1.0179
C 1.9402 -0.3866 0.6564
C 1.3917 4.6820 -1.6323
H -0.9117 3.9798 -1.9241
H -2.6682 -0.9605 -0.7980
C 1.2627 -5.9162 1.0312
C -2.7555 -0.3593 1.7635
C 3.1932 1.5485 -0.1768
H 2.9029 -0.7567 0.9857
C -1.7405 0.8260 -1.0286
S -1.8373 -1.6306 1.1294
O -0.0541 -3.8031 0.2256
C 0.7342 -3.6468 1.1223
N -4.0738 0.4338 -1.2796
SMILES: C#CSc1c(CC(=O)OC)cc(C)c2c(OC)ccc(NN)c12